Conformers (calculated, gas phase, atoms numbered as in the SMILES, hydrogens last, from a machine-learned potential, ±0.1 kcal/mol)

**C=C[C@@H]1C[C@]1(C(N)=O)N(C#Cc1scnc1C)C(=O)C/C=N/O**

conformer  shape                                                                                                                           relative energy (kcal/mol)
1          C1-C2-C3-C4 -17°; C4-C5-C6-N7 -113°; C5-C6-N7-H30 26°; C4-C5-N9-C10 -127°; C5-N9-C18-O19 4°; hydrogen bond N7-H···O19 2.18 Å    0.00
2          C1-C2-C3-C4 -147°; C4-C5-C6-N7 -110°; C5-C6-N7-H30 25°; C4-C5-N9-C10 -124°; C5-N9-C18-O19 10°; hydrogen bond N7-H···O19 2.12 Å  0.04
3          C1-C2-C3-C4 -147°; C4-C5-C6-N7 -111°; C5-C6-N7-H30 25°; C4-C5-N9-C10 -126°; C5-N9-C18-O19 3°; hydrogen bond N7-H···O19 2.13 Å   0.45
4          C1-C2-C3-C4 -151°; C4-C5-C6-N7 -171°; C5-C6-N7-H30 -172°; C4-C5-N9-C10 43°; C5-N9-C18-O19 -7°; hydrogen bond N7-H···O19 2.05 Å  0.69
5          C1-C2-C3-C4 -151°; C4-C5-C6-N7 -130°; C5-C6-N7-H30 13°; C4-C5-N9-C10 42°; C5-N9-C18-O19 -178°                                   0.88

**ClCC/C=C/c1ccccc1**

conformer  shape                                                    relative energy (kcal/mol)
1          Cl1-C2-C3-C4 -65°; C2-C3-C4-C5 -118°; C4-C5-C6-C7 172°   0.00
2          Cl1-C2-C3-C4 -177°; C2-C3-C4-C5 -114°; C4-C5-C6-C7 170°  0.02
3          Cl1-C2-C3-C4 179°; C2-C3-C4-C5 0°; C4-C5-C6-C7 -165°     0.82
4          Cl1-C2-C3-C4 -71°; C2-C3-C4-C5 0°; C4-C5-C6-C7 17°       1.12

**ClCC/C=C\c1ccccc1**

conformer  shape                                                   relative energy (kcal/mol)
1          Cl1-C2-C3-C4 179°; C2-C3-C4-C5 108°; C4-C5-C6-C7 141°   0.00
2          Cl1-C2-C3-C4 -66°; C2-C3-C4-C5 -137°; C4-C5-C6-C7 142°  0.10
3          Cl1-C2-C3-C4 -66°; C2-C3-C4-C5 127°; C4-C5-C6-C7 134°   0.24
4          Cl1-C2-C3-C4 65°; C2-C3-C4-C5 112°; C4-C5-C6-C7 134°    0.41

**OB(O)[C@@H]1CCC=C1C1CCC1**

conformer  shape                                                                      relative energy (kcal/mol)
1          H13-O1-B2-O3 -178°; O1-B2-O3-H14 0°; O1-B2-C4-C5 82°; C7-C8-C9-C10 121°    0.00
2          H13-O1-B2-O3 -179°; O1-B2-O3-H14 -1°; O1-B2-C4-C5 84°; C7-C8-C9-C10 115°   0.03
3          H13-O1-B2-O3 -179°; O1-B2-O3-H14 180°; O1-B2-C4-C5 85°; C7-C8-C9-C10 115°  1.99
4          H13-O1-B2-O3 -1°; O1-B2-O3-H14 2°; O1-B2-C4-C5 33°; C7-C8-C9-C10 11°       5.59

**CCC(=O)/N=C/C(C)C**

conformer  shape                                                 relative energy (kcal/mol)
1          C1-C2-C3-O4 -8°; C2-C3-N5-C6 -133°; N5-C6-C7-C8 123°  0.00
2          C1-C2-C3-O4 129°; C2-C3-N5-C6 133°; N5-C6-C7-C8 1°    0.81
3          C1-C2-C3-O4 93°; C2-C3-N5-C6 -137°; N5-C6-C7-C8 122°  0.94
4          C1-C2-C3-O4 93°; C2-C3-N5-C6 -138°; N5-C6-C7-C8 120°  1.14
5          C1-C2-C3-O4 -1°; C2-C3-N5-C6 -179°; N5-C6-C7-C8 119°  1.41

**CCC(=O)/N=C\C(C)C**

conformer  shape                                                 relative energy (kcal/mol)
1          C1-C2-C3-O4 1°; C2-C3-N5-C6 110°; N5-C6-C7-C8 105°    0.00
2          C1-C2-C3-O4 4°; C2-C3-N5-C6 110°; N5-C6-C7-C8 101°    0.00
3          C1-C2-C3-O4 117°; C2-C3-N5-C6 113°; N5-C6-C7-C8 104°  0.58